## Bond dissociation enthalpy by substituent (calculated, isolated molecules, 298.15 K, machine-learned potential, ±0.03 eV)

substituent: molecule | product | bond dissociation enthalpy (eV)
- 4-nitrophenyl: O=[N+]([O-])c1ccc(C#CCC(F)(F)F)cc1 | O=[N+]([O-])c1ccc(C#C[CH]C(F)(F)F)cc1 + [H] | 3.856
- allyl: C=CCC#CCC(F)(F)F | C=CCC#C[CH]C(F)(F)F + [H] | 3.954
- aminomethyl: NCC#CCC(F)(F)F | NCC#C[CH]C(F)(F)F + [H] | 3.963
- benzyl: FC(F)(F)CC#CCc1ccccc1 | FC(F)(F)[CH]C#CCc1ccccc1 + [H] | 3.959
- 4-methylphenyl: Cc1ccc(C#CCC(F)(F)F)cc1 | Cc1ccc(C#C[CH]C(F)(F)F)cc1 + [H] | 3.818
- fluoromethyl: FCC#CCC(F)(F)F | FCC#C[CH]C(F)(F)F + [H] | 4.000
- hydroxymethyl: OCC#CCC(F)(F)F | OCC#C[CH]C(F)(F)F + [H] | 3.981
- H: C#CCC(F)(F)F | C#C[CH]C(F)(F)F + [H] | 3.997
- nitro: O=[N+]([O-])C#CCC(F)(F)F | O=[N+]([O-])C#C[CH]C(F)(F)F + [H] | 4.023